**Computed acidities (gas phase, 298.15 K, from a machine-learned potential, ±0.03 eV)**

O=C(NCCc1ccccc1)OCF:

ion formed: atom; deprotonation enthalpy (eV)
O=C([N-]CCc1ccccc1)OCF: N; 15.224

O=C(NCCc1ccccc1)OCO:

O=C([N-]CCc1ccccc1)OCO: N; 15.227

O=C(NCCc1ccccc1)OCS:

O=C(NCCc1ccccc1)OC[S-]: S; 14.872
O=C([N-]CCc1ccccc1)OCS: N; 15.264